Bonds broken and formed (calculated, gas phase, 298.15 K, bond dissociation enthalpies in kcal/mol, machine-learned potential, ±0.5 kcal/mol):

CSc1cc(C)no1 + N -> CN + CSc1ccno1
Broken: C-C in CSc1cc(C)no1 109.6, N-H in N 107.2
Formed: C-N in CN 84.2, C-H in CSc1ccno1 116.4
ΔH = 216.8 - 200.6 = 16.2 kcal/mol

COCC(=O)NCCl + F -> COCF + O=CNCCl
Broken: C-C in COCC(=O)NCCl 86.7, F-H in F 136.3
Formed: C-F in COCF 115.9, C-H in O=CNCCl 94.2
ΔH = 223.0 - 210.1 = 12.9 kcal/mol